Bond lengths and angles, computed (gas phase, atoms numbered as in the SMILES, hydrogens last):

O=C(c1ccccc1)c1ccccc1

| bond | length (Å) |
| --- | --- |
| O1=C2 | 1.217 |
| C2-C3 | 1.494 |
| C3:C4 | 1.396 |
| C4:C5 | 1.387 |
| C5:C6 | 1.393 |
| C6:C7 | 1.390 |
| C7:C8 | 1.391 |
| C2-C9 | 1.494 |
| C9:C10 | 1.396 |
| C10:C11 | 1.387 |
| C11:C12 | 1.393 |
| C12:C13 | 1.390 |
| C13:C14 | 1.391 |
| C8:C3 | 1.395 |
| C14:C9 | 1.395 |

| angle | value (degrees) |
| --- | --- |
| O1-C2-C3 | 120.3 |
| O1-C2-C9 | 120.2 |
| C3-C2-C9 | 119.5 |
| C2-C3-C4 | 118.2 |
| C2-C3-C8 | 122.1 |
| C4-C3-C8 | 119.6 |
| C3-C4-C5 | 120.2 |
| C4-C5-C6 | 120.0 |
| C5-C6-C7 | 120.0 |
| C6-C7-C8 | 120.0 |
| C7-C8-C3 | 120.1 |
| C2-C9-C10 | 118.2 |
| C2-C9-C14 | 122.1 |
| C10-C9-C14 | 119.6 |

O=C(c1ccccc1)c1ccccc1Cc1cnsn1

| bond | length (Å) |
| --- | --- |
| O1=C2 | 1.219 |
| C2-C3 | 1.488 |
| C3:C4 | 1.396 |
| C4:C5 | 1.391 |
| C5:C6 | 1.389 |
| C6:C7 | 1.394 |
| C7:C8 | 1.386 |
| C2-C9 | 1.498 |
| C9:C10 | 1.392 |
| C10:C11 | 1.390 |
| C11:C12 | 1.389 |
| C12:C13 | 1.392 |
| C13:C14 | 1.391 |
| C14-C15 | 1.511 |
| C15-C16 | 1.502 |
| C16:C17 | 1.422 |
| C17:N18 | 1.322 |
| N18:S19 | 1.626 |
| S19:N20 | 1.624 |
| C8:C3 | 1.397 |
| C14:C9 | 1.401 |
| N20:C16 | 1.326 |

| angle | value (degrees) |
| --- | --- |
| O1-C2-C3 | 121.2 |
| O1-C2-C9 | 120.2 |
| C3-C2-C9 | 118.6 |
| C2-C3-C4 | 121.3 |
| C2-C3-C8 | 118.7 |
| C4-C3-C8 | 119.9 |
| C3-C4-C5 | 119.9 |
| C4-C5-C6 | 120.0 |
| C5-C6-C7 | 120.2 |
| C6-C7-C8 | 120.0 |
| C7-C8-C3 | 120.0 |
| C2-C9-C10 | 119.3 |
| C2-C9-C14 | 120.3 |
| C10-C9-C14 | 120.4 |

O=C(c1ccccc1)c1ccnnc1

| bond | length (Å) |
| --- | --- |
| O1=C2 | 1.216 |
| C2-C3 | 1.488 |
| C3:C4 | 1.396 |
| C4:C5 | 1.390 |
| C5:C6 | 1.390 |
| C6:C7 | 1.393 |
| C7:C8 | 1.387 |
| C2-C9 | 1.499 |
| C9:C10 | 1.381 |
| C10:C11 | 1.390 |
| C11:N12 | 1.333 |
| N12:N13 | 1.331 |
| N13:C14 | 1.332 |
| C8:C3 | 1.397 |
| C14:C9 | 1.397 |

| angle | value (degrees) |
| --- | --- |
| O1-C2-C3 | 121.4 |
| O1-C2-C9 | 119.0 |
| C3-C2-C9 | 119.6 |
| C2-C3-C4 | 122.1 |
| C2-C3-C8 | 118.1 |
| C4-C3-C8 | 119.8 |
| C3-C4-C5 | 120.0 |
| C4-C5-C6 | 120.0 |
| C5-C6-C7 | 120.2 |
| C6-C7-C8 | 120.0 |
| C7-C8-C3 | 120.1 |
| C2-C9-C10 | 119.7 |
| C2-C9-C14 | 123.7 |
| C10-C9-C14 | 116.5 |

O=C(c1ccccc1)c1cncs1

| bond | length (Å) |
| --- | --- |
| O1=C2 | 1.219 |
| C2-C3 | 1.490 |
| C3:C4 | 1.396 |
| C4:C5 | 1.387 |
| C5:C6 | 1.393 |
| C6:C7 | 1.390 |
| C7:C8 | 1.391 |
| C2-C9 | 1.474 |
| C9:C10 | 1.373 |
| C10:N11 | 1.366 |
| N11:C12 | 1.307 |
| C12:S13 | 1.711 |
| C8:C3 | 1.395 |
| S13:C9 | 1.719 |

| angle | value (degrees) |
| --- | --- |
| O1-C2-C3 | 121.0 |
| O1-C2-C9 | 119.9 |
| C3-C2-C9 | 119.1 |
| C2-C3-C4 | 117.7 |
| C2-C3-C8 | 122.5 |
| C4-C3-C8 | 119.8 |
| C3-C4-C5 | 120.1 |
| C4-C5-C6 | 120.0 |
| C5-C6-C7 | 120.1 |
| C6-C7-C8 | 120.1 |
| C7-C8-C3 | 120.0 |
| C2-C9-C10 | 131.1 |
| C2-C9-S13 | 119.4 |
| C10-C9-S13 | 109.3 |

O=C(c1ccccc1)c1nccc2nncnc12

| bond | length (Å) |
| --- | --- |
| O1=C2 | 1.212 |
| C2-C3 | 1.483 |
| C3:C4 | 1.394 |
| C4:C5 | 1.390 |
| C5:C6 | 1.390 |
| C6:C7 | 1.394 |
| C7:C8 | 1.386 |
| C2-C9 | 1.512 |
| C9:N10 | 1.310 |
| N10:C11 | 1.366 |
| C11:C12 | 1.367 |
| C12:C13 | 1.411 |
| C13:N14 | 1.366 |
| N14:N15 | 1.295 |
| N15:C16 | 1.369 |
| C16:N17 | 1.309 |
| N17:C18 | 1.352 |
| C8:C3 | 1.397 |
| C18:C9 | 1.426 |
| C18:C13 | 1.401 |

| angle | value (degrees) |
| --- | --- |
| O1-C2-C3 | 123.1 |
| O1-C2-C9 | 117.9 |
| C3-C2-C9 | 119.0 |
| C2-C3-C4 | 121.8 |
| C2-C3-C8 | 118.3 |
| C4-C3-C8 | 119.9 |
| C3-C4-C5 | 120.0 |
| C4-C5-C6 | 119.9 |
| C5-C6-C7 | 120.2 |
| C6-C7-C8 | 120.0 |
| C7-C8-C3 | 120.0 |
| C2-C9-N10 | 117.3 |
| C2-C9-C18 | 120.1 |
| N10-C9-C18 | 122.4 |

O=C(c1ccccc1)c1ncccn1

| bond | length (Å) |
| --- | --- |
| O1=C2 | 1.212 |
| C2-C3 | 1.486 |
| C3:C4 | 1.397 |
| C4:C5 | 1.386 |
| C5:C6 | 1.393 |
| C6:C7 | 1.390 |
| C7:C8 | 1.390 |
| C2-C9 | 1.513 |
| C9:N10 | 1.333 |
| N10:C11 | 1.333 |
| C11:C12 | 1.388 |
| C12:C13 | 1.386 |
| C13:N14 | 1.335 |
| C8:C3 | 1.394 |
| N14:C9 | 1.333 |

| angle | value (degrees) |
| --- | --- |
| O1-C2-C3 | 122.4 |
| O1-C2-C9 | 118.4 |
| C3-C2-C9 | 119.1 |
| C2-C3-C4 | 118.1 |
| C2-C3-C8 | 122.1 |
| C4-C3-C8 | 119.8 |
| C3-C4-C5 | 120.1 |
| C4-C5-C6 | 120.0 |
| C5-C6-C7 | 120.1 |
| C6-C7-C8 | 120.0 |
| C7-C8-C3 | 120.0 |
| C2-C9-N10 | 116.2 |
| C2-C9-N14 | 116.4 |
| N10-C9-N14 | 127.3 |